## Conformers (calculated, gas phase, atoms numbered as in the SMILES, hydrogens last, ±0.4 kJ/mol)

### C=C(C)[C@H]1C=C[C@H](SC)C=C1

conformer,shape,ΔE (kJ/mol)
1,C1-C2-C4-C5 118°; C6-C7-S8-C9 -63°,0.00
2,C1-C2-C4-C5 -64°; C6-C7-S8-C9 -63°,8.92
3,C1-C2-C4-C5 118°; C6-C7-S8-C9 78°,11.17
4,C1-C2-C4-C5 -102°; C6-C7-S8-C9 73°,15.55

### N[C@@H](C=O)/C=C/c1ccccc1

conformer,shape,ΔE (kJ/mol)
1,H13-N1-C2-C3 -148°; N1-C2-C3-O4 15°; N1-C2-C5-C6 123°; C5-C6-C7-C8 -9°,0.00
2,H13-N1-C2-C3 -148°; N1-C2-C3-O4 15°; N1-C2-C5-C6 123°; C5-C6-C7-C8 -176°,0.17
3,H13-N1-C2-C3 154°; N1-C2-C3-O4 -12°; N1-C2-C5-C6 133°; C5-C6-C7-C8 -176°,0.36
4,H13-N1-C2-C3 56°; N1-C2-C3-O4 -1°; N1-C2-C5-C6 8°; C5-C6-C7-C8 -162°,1.85
5,H13-N1-C2-C3 71°; N1-C2-C3-O4 -139°; N1-C2-C5-C6 -15°; C5-C6-C7-C8 174°,3.24